Conformers, computed (gas phase, atoms numbered as in the SMILES, hydrogens last, ±0.4 kJ/mol)

CC(=O)NC[C@H](O)[C@@H](O)C=O

conformer	shape	relative energy (kJ/mol)
1	C1-C2-N4-C5 -175°; C2-N4-C5-C6 -81°; N4-C5-C6-O7 63°; C5-C6-O7-H19 1°; C5-C6-C8-O9 -59°; hydrogen bond O7-H···O3 1.85 Å; hydrogen bond O9-H···O11 2.04 Å	0.0
2	C1-C2-N4-C5 180°; C2-N4-C5-C6 96°; N4-C5-C6-O7 62°; C5-C6-O7-H19 -168°; C5-C6-C8-O9 169°; hydrogen bond O7-H···O9 2.14 Å; hydrogen bond O9-H···O11 2.00 Å	2.3
3	C1-C2-N4-C5 176°; C2-N4-C5-C6 68°; N4-C5-C6-O7 -85°; C5-C6-O7-H19 40°; C5-C6-C8-O9 -66°; hydrogen bond O7-H···O3 1.82 Å; hydrogen bond O9-H···O11 2.03 Å	4.6
4	C1-C2-N4-C5 175°; C2-N4-C5-C6 -81°; N4-C5-C6-O7 48°; C5-C6-O7-H19 26°; C5-C6-C8-O9 47°; hydrogen bond O7-H···O3 1.97 Å; hydrogen bond O9-H···O11 2.01 Å	5.9
5	C1-C2-N4-C5 175°; C2-N4-C5-C6 71°; N4-C5-C6-O7 -81°; C5-C6-O7-H19 35°; C5-C6-C8-O9 67°; hydrogen bond O7-H···O3 1.78 Å; hydrogen bond O9-H···O7 2.13 Å	10.9

O=C1NC[C@H]1C1CC1

conformer	shape	relative energy (kJ/mol)
1	C4-C5-C6-C7 72°	0.0
2	C4-C5-C6-C7 -166°	3.9
3	C4-C5-C6-C7 29°	5.3

17
O=C1NC[C@H]1C1CC1 conformer 1, 0.0 kJ/mol
O 0.6962 2.0403 -1.0644
C 0.0402 1.0337 -1.1410
N -0.1522 0.1268 -2.1430
C -1.0338 -0.7548 -1.3766
C -0.8839 0.2399 -0.1933
C -0.2560 -0.2868 1.0626
C 1.2173 -0.5863 1.1029
C 0.6636 0.5868 1.8657
H 0.2114 0.0868 -3.0799
H -0.6077 -1.7372 -1.1802
H -2.0364 -0.8456 -1.7898
H -1.8011 0.7893 0.0181
H -0.8893 -0.9577 1.6286
H 1.5399 -1.4527 1.6592
H 1.8016 -0.3646 0.2212
H 0.8776 1.5677 1.4687
H 0.6125 0.5146 2.9411

17
O=C1NC[C@H]1C1CC1 conformer 2, 3.9 kJ/mol
O 2.3590 -1.4021 -0.4755
C 1.3771 -0.8809 -0.9321
N 0.7042 -1.0371 -2.1137
C -0.3484 -0.0657 -1.8146
C 0.3654 0.1863 -0.4589
C -0.3933 -0.1421 0.7865
C 0.1096 0.3684 2.1037
C -1.1413 0.9488 1.5033
H 0.8675 -1.6485 -2.8952
H -1.3406 -0.5035 -1.7161
H -0.3748 0.7833 -2.4949
H 0.8214 1.1740 -0.3897
H -0.8477 -1.1249 0.7947
H 0.0087 -0.2725 2.9651
H 1.0043 0.9723 2.0892
H -2.0861 0.6999 1.9605
H -1.0849 1.9443 1.0878

17
O=C1NC[C@H]1C1CC1 conformer 3, 5.3 kJ/mol
O -0.8820 -1.4060 2.3989
C -0.2527 -1.3033 1.3802
N -0.0379 -2.1512 0.3278
C 0.8268 -1.2387 -0.4201
C 0.6077 -0.2074 0.7180
C -0.1186 1.0697 0.4083
C -1.1543 1.1286 -0.6745
C 0.1667 1.8290 -0.8549
H -0.3144 -3.1063 0.1759
H 1.8535 -1.5849 -0.5242
H 0.4298 -0.9555 -1.3931
H 1.5164 -0.0093 1.2853
H -0.3289 1.6656 1.2855
H -2.0293 1.7328 -0.4951
H -1.3363 0.2377 -1.2575
H 0.8692 1.3925 -1.5503
H 0.1845 2.9067 -0.8104

C#CC[C@H](O)CC1CC1

conformer	shape	relative energy (kJ/mol)
1	C2-C3-C4-O5 -58°; C3-C4-O5-H14 55°; C3-C4-C6-C7 -176°; C4-C6-C7-C8 153°	0.0
2	C2-C3-C4-O5 62°; C3-C4-O5-H14 -58°; C3-C4-C6-C7 -61°; C4-C6-C7-C8 161°	0.5
3	C2-C3-C4-O5 -58°; C3-C4-O5-H14 52°; C3-C4-C6-C7 -64°; C4-C6-C7-C8 162°	1.0
4	C2-C3-C4-O5 -175°; C3-C4-O5-H14 175°; C3-C4-C6-C7 179°; C4-C6-C7-C8 78°	4.3
5	C2-C3-C4-O5 -177°; C3-C4-O5-H14 -79°; C3-C4-C6-C7 60°; C4-C6-C7-C8 154°	4.8

CC/C=C/OCc1ccc(C)cc1

conformer	shape	relative energy (kJ/mol)
1	C1-C2-C3-C4 -118°; C3-C4-O5-C6 2°; C4-O5-C6-C7 -73°; O5-C6-C7-C8 -34°	0.0
2	C1-C2-C3-C4 117°; C3-C4-O5-C6 3°; C4-O5-C6-C7 -74°; O5-C6-C7-C8 -34°	0.5
3	C1-C2-C3-C4 118°; C3-C4-O5-C6 0°; C4-O5-C6-C7 180°; O5-C6-C7-C8 -89°	0.8
4	C1-C2-C3-C4 0°; C3-C4-O5-C6 2°; C4-O5-C6-C7 -74°; O5-C6-C7-C8 148°	3.1
5	C1-C2-C3-C4 -116°; C3-C4-O5-C6 165°; C4-O5-C6-C7 -69°; O5-C6-C7-C8 -39°	6.3

CC/C=C\OCc1ccc(C)cc1

conformer	shape	relative energy (kJ/mol)
1	C1-C2-C3-C4 -115°; C3-C4-O5-C6 152°; C4-O5-C6-C7 -68°; O5-C6-C7-C8 144°	0.0
2	C1-C2-C3-C4 115°; C3-C4-O5-C6 160°; C4-O5-C6-C7 -68°; O5-C6-C7-C8 -41°	0.9
3	C1-C2-C3-C4 -112°; C3-C4-O5-C6 -178°; C4-O5-C6-C7 68°; O5-C6-C7-C8 -142°	0.9
4	C1-C2-C3-C4 -122°; C3-C4-O5-C6 -171°; C4-O5-C6-C7 -67°; O5-C6-C7-C8 140°	1.1
5	C1-C2-C3-C4 -107°; C3-C4-O5-C6 -174°; C4-O5-C6-C7 68°; O5-C6-C7-C8 -129°	1.2

COc1ccon1

conformer	shape	relative energy (kJ/mol)
1	C1-O2-C3-C4 180°	0.0
2	C1-O2-C3-C4 -1°	16.6

12
COc1ccon1 conformer 1, 0.0 kJ/mol
C 0.6245 -0.8614 -1.8998
O 0.7231 0.2929 -1.0625
C 0.0499 0.2041 0.0839
C 0.0140 1.2312 1.0685
C -0.7736 0.6935 2.0234
O -1.1861 -0.5347 1.6765
N -0.6518 -0.8479 0.4224
H 1.0122 -1.7368 -1.3830
H -0.4125 -1.0408 -2.1758
H 1.2212 -0.6384 -2.7765
H 0.4983 2.1883 1.0456
H -1.1192 1.0499 2.9773

12
COc1ccon1 conformer 2, 16.6 kJ/mol
C -1.0696 1.6868 0.1261
O 0.0285 1.2169 0.8940
C 0.5080 0.0246 0.5229
C 0.0615 -0.8410 -0.5186
C 0.9173 -1.8840 -0.4195
O 1.7945 -1.6906 0.5688
N 1.5330 -0.4623 1.1768
H -0.7924 1.7966 -0.9226
H -1.9229 1.0137 0.2135
H -1.3276 2.6560 0.5368
H -0.7476 -0.7123 -1.2115
H 1.0174 -2.8044 -0.9667